Computed bonds broken and formed (gas phase, 298.15 K, bond dissociation enthalpies in kJ/mol, from a machine-learned potential, ±2 kJ/mol)

SC1CCC(C2CC2)C1 + methane (C) -> CC1CCC(C2CC2)C1 + hydrogen sulfide (S): ΔH -3.6 kJ/mol
  broken: C-S in SC1CCC(C2CC2)C1 300.4, C-H in methane (C) 438.0
  formed: C-C in CC1CCC(C2CC2)C1 361.5, S-H in hydrogen sulfide (S) 380.5

C#Cn1cnc(CC)n1 + chlorine (ClCl) -> C#Cn1cnc(Cl)n1 + chloroethane (CCCl): ΔH -61.6 kJ/mol
  broken: C-C in C#Cn1cnc(CC)n1 468.0, Cl-Cl in chlorine (ClCl) 242.0
  formed: C-Cl in C#Cn1cnc(Cl)n1 417.4, C-Cl in chloroethane (CCCl) 354.2